## Geometry, computed (isolated molecules, Å, at the energy minimum)

### C/C=C\CN[N+](=O)[O-], C4H8N2O2

Rotational constants (GHz): 3.579, 1.400, 1.191

16
C4H8N2O2
N 1.224 -0.152 -1.795
C -0.138 0.949 0.648
H -0.925 -1.669 0.582
H -2.404 -1.191 -0.234
H 0.979 -0.899 0.741
H 2.163 1.273 -0.886
O 1.494 0.406 -2.845
H 1.834 0.504 1.361
C 1.138 0.164 0.595
O 0.495 -1.116 -1.651
H -2.193 1.156 0.680
C -1.774 -0.994 0.634
N 1.866 0.332 -0.666
H -0.022 2.027 0.659
H -2.363 -1.235 1.520
C -1.375 0.445 0.655

### O=C(O)[C@H]1CN[C@@H](C(F)F)O1, C5H7F2NO3

Rotational constants (GHz): 2.012, 0.807, 0.694

18
C5H7F2NO3
H 0.223 0.565 -1.505
C -1.106 -1.851 -0.245
C 0.135 -1.287 0.437
H 1.473 1.206 1.034
O -0.160 -0.049 1.084
H 1.172 -1.544 -1.481
F -0.615 2.651 1.530
N 1.000 0.479 -0.858
H 0.271 3.029 -0.213
C -0.250 2.225 0.304
H 0.465 -2.014 1.177
F -1.386 1.938 -0.387
C 1.231 -0.940 -0.582
C 0.596 0.979 0.423
O -1.069 -2.884 -0.854
H 2.215 -1.058 -0.130
H -1.980 -0.330 0.393
O -2.212 -1.115 -0.128

### CS(=O)(=O)[C@]1(Cc2nncnc2C(=O)O)COC[C@H](F)C1, C11H14FN3O5S

Rotational constants (GHz): 0.533, 0.230, 0.191

35
C11H14FN3O5S
N -0.455 -1.058 -3.937
O -0.613 1.417 -1.261
F 0.406 1.527 3.460
C 1.246 -0.063 1.890
H 1.278 -0.176 4.032
C -0.726 -0.544 3.364
N -1.343 -2.708 -2.473
O 1.235 2.321 0.122
H 1.400 -1.742 -0.027
H 1.709 -1.052 1.933
O 2.337 0.598 -2.774
O 0.736 1.352 -4.152
H -0.548 -1.624 3.437
H 1.893 -0.221 -0.764
C 0.290 -0.618 -2.943
H -1.247 -0.208 4.256
H 2.042 0.663 1.730
C -1.028 -0.761 1.056
C 1.237 0.506 -3.256
H -1.880 -2.476 -4.430
C -1.250 -2.093 -3.641
C 0.289 -0.076 0.684
O -1.563 -0.258 2.265
N -0.581 -2.257 -1.475
H -1.342 3.376 0.516
H -0.847 -1.838 1.138
C -1.205 2.425 1.029
H -1.783 -0.609 0.288
C 1.032 -0.813 -0.463
C 0.604 0.163 3.245
C 0.224 -1.217 -1.668
H -2.126 1.853 1.035
S -0.005 1.604 0.034
H -0.819 2.570 2.030
H 1.404 2.038 -4.280

### COC(=O)C(=O)OB(O)n1ncnn1, C4H5BN4O5

Rotational constants (GHz): 1.012, 0.587, 0.488

19
C4H5BN4O5
O 1.034 2.625 -1.174
H 2.728 -1.644 -1.606
H 2.089 -1.357 -3.251
C 0.868 1.739 -0.402
H 0.887 1.270 3.221
N -2.743 -0.375 -0.364
N -1.700 0.375 -0.184
H 1.015 -1.963 -1.956
O 0.116 0.776 2.936
C 1.221 0.271 -0.656
O 0.444 1.918 0.867
B -0.167 0.952 1.643
C 1.868 -1.334 -2.192
C -3.020 -0.917 0.851
O 1.550 0.040 -1.902
O 1.195 -0.532 0.247
N -1.368 0.279 1.107
N -2.177 -0.535 1.787
H -3.840 -1.587 1.030

### CC(C)[C@H]1C(=O)NC(=O)[C@H]1[SiH3], C7H13NO2Si

Rotational constants (GHz): 1.249, 0.885, 0.621

24
C7H13NO2Si
H -0.659 -2.312 0.760
H 1.295 -1.779 -2.408
O 2.040 -2.605 -0.029
C -1.560 1.987 -0.537
H 1.072 -2.259 2.970
C 0.892 1.512 -0.313
H -1.873 -0.570 -0.171
H -2.561 1.734 -0.189
C 1.076 -1.940 -0.318
C -0.018 -1.437 0.600
H 1.707 -0.031 2.290
O -0.830 -0.274 -2.694
N 0.756 -1.519 -1.597
H -1.362 3.027 -0.278
H 0.981 1.545 -1.400
H -1.544 1.893 -1.622
C -0.357 -0.699 -1.670
Si 0.613 -1.016 2.330
C -0.513 1.077 0.095
H 1.095 2.513 0.066
H -0.516 -0.459 3.102
C -0.798 -0.404 -0.241
H 1.666 0.850 0.074
H -0.602 1.166 1.182

### O=C[C@H](/C=C\c1ccco1)c1cccs1, C12H10O2S

Rotational constants (GHz): 0.793, 0.412, 0.307

25
C12H10O2S
C -1.435 0.245 -1.701
C -0.387 -0.716 1.117
C 2.118 -1.014 1.659
O -1.022 -2.637 2.440
H 3.959 1.682 0.872
H -2.034 0.126 -3.788
H -1.692 3.315 -0.895
C -2.051 2.126 -2.752
H 2.018 -2.020 2.039
C -1.086 -1.097 -1.298
S 1.566 1.271 0.663
H -2.383 2.830 -3.492
O -1.340 1.279 -0.811
C -1.868 0.718 -2.905
C -0.647 -1.540 -0.111
H -1.017 0.174 1.130
C 1.055 -0.280 1.202
H -0.572 -0.882 3.314
C 3.352 -0.314 1.570
H 4.302 -0.720 1.879
H -0.429 -2.595 -0.010
C -0.695 -1.478 2.392
C 3.200 0.940 1.050
C -1.717 2.408 -1.470
H -1.197 -1.821 -2.095